## Calculated proton affinities of CNC(=O)OCS(C)(=O)=O (gas phase, 298.15 K, machine-learned potential, ±2 kJ/mol)

| ion formed | atom | proton affinity (kJ/mol) |
| --- | --- | --- |
| CNC(=[OH+])OCS(C)(=O)=O | O | 872.7 |
| CNC(=O)[OH+]CS(C)(=O)=O | O | 748.7 |